Computed positions (Å) and forces (eV/Å, ±0.009), one bond to hydrogen stretched or pressed. Atoms in the order of the SMILES, hydrogens last

molecule                 bond    relaxed length (Å)  length (Å)  force on H, away from its neighbour (eV/Å)  energy above the relaxed shape (eV)
O=C(O)c1cc(C2CC2)n[nH]1  O3–H12  0.965               1.255       -5.721                                      1.141
N#CC(O)(O)CCO            C7–H13  1.090               1.308       -3.907                                      0.523
Cc1cccc(CCF)c1           C8–H20  1.090               1.199       -2.619                                      0.159
CC(C)[C@H](Br)CB(O)O     C2–H13  1.093               1.007       3.548                                       0.140
CS(=O)(=O)O/C=C\CS       C8–H15  1.087               1.305       -4.018                                      0.537
CC(C)/C=C/C=C\CCO        C3–H17  1.091               1.201       -2.636                                      0.160

## O=C(O)c1cc(C2CC2)n[nH]1

O1: at (2.450, -3.204, -0.784); force (-0.116, -0.078, -0.151)
C2: at (2.368, -2.249, -0.051); force (0.614, -0.364, 0.160)
O3: at (3.278, -1.953, 0.890); force (3.718, -3.559, -0.124)
C4: at (1.271, -1.287, -0.091); force (-0.053, 0.126, 0.056)
C5: at (0.971, -0.145, 0.626); force (-0.029, -0.017, -0.043)
C6: at (-0.240, 0.315, 0.072); force (0.003, 0.004, 0.019)
C7: at (-1.019, 1.502, 0.459); force (0.035, -0.001, 0.028)
C8: at (-2.525, 1.449, 0.400); force (-0.030, 0.002, 0.038)
C9: at (-1.771, 2.268, -0.599); force (-0.007, 0.054, -0.006)
N10: at (-0.651, -0.491, -0.914); force (0.015, 0.003, 0.009)
N11: at (0.277, -1.446, -0.991); force (0.027, -0.046, -0.014)
H12: at (4.158, -2.845, 0.819); force (-4.192, 3.909, 0.059)
H13: at (1.546, 0.284, 1.426); force (0.006, 0.014, 0.017)
H14: at (-0.583, 2.078, 1.263); force (-0.007, -0.010, -0.020)
H15: at (-3.072, 1.961, 1.177); force (0.007, 0.000, -0.013)
H16: at (-2.952, 0.519, 0.058); force (0.000, -0.010, -0.012)
H17: at (-1.701, 1.881, -1.603); force (0.004, -0.007, -0.011)
H18: at (-1.804, 3.343, -0.508); force (0.001, -0.023, -0.003)
H19: at (0.203, -2.187, -1.666); force (0.002, 0.006, 0.009)

## N#CC(O)(O)CCO

N1: at (-3.350, -0.776, 0.505); force (-0.015, -0.005, 0.003)
C2: at (-2.224, -0.522, 0.557); force (0.035, 0.005, -0.004)
C3: at (-0.761, -0.238, 0.579); force (-0.011, -0.042, 0.055)
O4: at (-0.606, 0.907, 1.354); force (0.020, 0.015, -0.023)
O5: at (-0.078, -1.337, 1.126); force (-0.060, 0.011, 0.034)
C6: at (-0.255, -0.073, -0.852); force (0.155, -0.189, 0.095)
C7: at (1.244, 0.117, -0.918); force (1.592, -2.426, 1.582)
O8: at (1.565, 1.331, -0.230); force (-0.003, -0.257, -0.070)
H9: at (0.242, 1.299, 1.096); force (-0.022, -0.016, 0.019)
H10: at (-0.312, -1.381, 2.058); force (-0.010, 0.004, -0.016)
H11: at (-0.765, 0.780, -1.297); force (0.024, 0.044, -0.010)
H12: at (-0.522, -0.965, -1.417); force (0.009, 0.017, 0.005)
H13: at (1.848, -0.897, -0.354); force (-1.817, 2.991, -1.738)
H14: at (1.555, 0.184, -1.961); force (0.121, -0.142, 0.089)
H15: at (2.518, 1.403, -0.152); force (-0.020, -0.010, -0.020)

## Cc1cccc(CCF)c1

C1: at (-0.866, 0.067, -2.939); force (-0.013, 0.017, -0.006)
C2: at (-0.887, -0.056, -1.442); force (-0.003, -0.012, -0.026)
C3: at (-2.089, -0.027, -0.737); force (-0.004, 0.010, -0.019)
C4: at (-2.102, -0.180, 0.644); force (-0.028, -0.014, 0.038)
C5: at (-0.913, -0.362, 1.340); force (0.027, 0.008, -0.021)
C6: at (0.303, -0.391, 0.657); force (-0.036, -0.006, -0.027)
C7: at (1.600, -0.527, 1.405); force (-0.052, 0.047, 0.074)
C8: at (2.123, 0.840, 1.794); force (-1.451, 1.079, 1.497)
F9: at (3.317, 0.709, 2.489); force (-0.134, 0.033, -0.042)
C10: at (0.297, -0.235, -0.729); force (0.042, 0.002, 0.039)
H11: at (-1.720, 0.640, -3.297); force (0.013, -0.007, 0.005)
H12: at (0.044, 0.558, -3.281); force (-0.004, -0.001, 0.002)
H13: at (-0.907, -0.916, -3.409); force (-0.001, -0.002, 0.001)
H14: at (-3.018, 0.115, -1.273); force (0.009, -0.003, 0.007)
H15: at (-3.041, -0.159, 1.180); force (0.015, 0.003, -0.011)
H16: at (-0.925, -0.484, 2.415); force (-0.001, 0.001, 0.002)
H17: at (2.348, -1.027, 0.789); force (0.009, 0.021, 0.000)
H18: at (1.460, -1.120, 2.308); force (0.000, -0.010, 0.005)
H19: at (2.317, 1.451, 0.913); force (-0.054, 0.070, 0.055)
H20: at (1.345, 1.412, 2.505); force (1.685, -1.237, -1.579)
H21: at (1.240, -0.259, -1.265); force (-0.019, 0.000, 0.004)

## CC(C)[C@H](Br)CB(O)O

C1: at (-0.080, 2.242, -0.327); force (-0.042, 0.006, 0.087)
C2: at (0.900, 1.096, -0.531); force (-1.682, -0.546, 2.811)
C3: at (1.917, 1.040, 0.607); force (-0.041, 0.010, 0.088)
C4: at (0.220, -0.264, -0.680); force (-0.045, -0.028, 0.104)
Br5: at (-0.689, -0.316, -2.442); force (0.004, 0.006, -0.007)
C6: at (-0.772, -0.635, 0.412); force (0.010, -0.039, -0.056)
B7: at (-1.290, -2.131, 0.448); force (0.015, 0.020, -0.019)
O8: at (-1.568, -2.655, 1.674); force (-0.005, -0.009, 0.019)
O9: at (-1.476, -2.924, -0.642); force (-0.009, -0.011, -0.011)
H10: at (-0.833, 2.269, -1.114); force (-0.002, 0.004, -0.007)
H11: at (0.454, 3.192, -0.335); force (-0.005, -0.005, -0.005)
H12: at (-0.589, 2.157, 0.633); force (-0.002, 0.009, -0.010)
H13: at (1.407, 1.257, -1.386); force (1.785, 0.578, -3.011)
H14: at (1.430, 0.888, 1.571); force (0.022, 0.004, -0.008)
H15: at (2.640, 0.237, 0.460); force (0.005, -0.011, -0.003)
H16: at (2.464, 1.981, 0.661); force (-0.003, -0.017, -0.007)
H17: at (0.984, -1.032, -0.793); force (-0.002, 0.003, -0.003)
H18: at (-0.300, -0.434, 1.376); force (0.010, 0.010, 0.025)
H19: at (-1.634, 0.034, 0.358); force (-0.012, 0.012, 0.002)
H20: at (-1.909, -3.549, 1.601); force (-0.002, 0.000, 0.003)
H21: at (-1.320, -2.465, -1.473); force (0.002, 0.002, 0.011)

## CS(=O)(=O)O/C=C\CS

C1: at (-0.442, -2.118, -0.207); force (-0.001, 0.005, 0.011)
S2: at (1.273, -1.770, -0.050); force (-0.021, 0.028, -0.006)
O3: at (1.801, -2.464, 1.065); force (0.013, -0.016, 0.017)
O4: at (1.882, -1.845, -1.333); force (0.010, -0.010, -0.019)
O5: at (1.236, -0.235, 0.407); force (0.025, -0.003, -0.039)
C6: at (1.018, 0.719, -0.581); force (-0.012, -0.004, 0.010)
C7: at (0.196, 1.736, -0.343); force (0.065, -0.162, 0.180)
C8: at (-0.588, 1.907, 0.912); force (1.346, -1.886, 2.600)
S9: at (-2.292, 1.270, 0.769); force (0.105, -0.062, 0.115)
H10: at (-0.875, -1.432, -0.929); force (0.001, -0.003, -0.002)
H11: at (-0.908, -1.999, 0.766); force (0.002, 0.000, -0.002)
H12: at (-0.521, -3.145, -0.553); force (-0.001, -0.004, -0.008)
H13: at (1.578, 0.570, -1.491); force (0.006, -0.007, -0.002)
H14: at (0.085, 2.473, -1.127); force (-0.015, 0.030, 0.018)
H15: at (-0.063, 1.215, 1.886); force (-1.607, 2.154, -2.987)
H16: at (-0.627, 2.950, 1.216); force (0.069, -0.089, 0.139)
H17: at (-2.667, 2.054, -0.247); force (0.018, 0.028, -0.026)

## CC(C)/C=C/C=C\CCO

C1: at (0.317, 3.065, 1.370); force (0.004, 0.009, 0.027)
C2: at (1.176, 1.882, 0.927); force (0.033, 0.034, 0.125)
C3: at (2.602, 2.342, 0.627); force (0.909, 1.053, 1.879)
C4: at (0.579, 1.226, -0.277); force (0.041, 0.034, -0.041)
C5: at (0.191, -0.055, -0.349); force (-0.010, -0.012, -0.001)
C6: at (-0.386, -0.632, -1.553); force (-0.016, 0.008, -0.018)
C7: at (-0.779, -1.906, -1.722); force (0.019, -0.002, 0.015)
C8: at (-0.738, -2.993, -0.692); force (0.011, -0.009, -0.028)
C9: at (-2.103, -3.177, -0.036); force (-0.003, -0.017, 0.021)
O10: at (-2.500, -2.030, 0.692); force (0.003, -0.007, -0.006)
H11: at (0.249, 3.805, 0.571); force (0.001, 0.009, -0.003)
H12: at (0.752, 3.553, 2.243); force (-0.006, -0.019, -0.027)
H13: at (-0.693, 2.745, 1.621); force (-0.010, -0.005, -0.001)
H14: at (1.207, 1.147, 1.736); force (0.001, 0.012, -0.016)
H15: at (2.606, 3.053, -0.201); force (0.038, 0.058, 0.078)
H16: at (3.236, 1.502, 0.351); force (0.053, 0.023, 0.073)
H17: at (3.085, 2.886, 1.582); force (-1.052, -1.188, -2.105)
H18: at (0.463, 1.858, -1.157); force (-0.006, -0.007, 0.009)
H19: at (0.295, -0.685, 0.526); force (0.003, -0.007, 0.004)
H20: at (-0.499, 0.050, -2.390); force (0.002, -0.009, 0.007)
H21: at (-1.207, -2.176, -2.681); force (-0.004, 0.002, -0.004)
H22: at (-0.451, -3.934, -1.167); force (-0.004, 0.010, 0.014)
H23: at (-0.004, -2.779, 0.083); force (0.004, 0.009, 0.006)
H24: at (-2.848, -3.430, -0.798); force (-0.010, 0.003, 0.001)
H25: at (-2.067, -3.992, 0.683); force (-0.003, 0.009, -0.004)
H26: at (-2.439, -1.277, 0.097); force (0.001, 0.009, -0.005)